Geometry and vibrations, calculated (isolated molecules, Å, at the energy minimum)

CC(=O)Nc1cc(O)n[nH]1, C5H7N3O2:

Harmonic vibrations (cm^-1): 19, 71, 93, 166, 246, 313, 355, 374, 400, 465, 476, 566, 570, 632, 686, 703, 712, 749, 817, 965, 1005, 1021, 1059, 1060, 1145, 1188, 1244, 1264, 1326, 1407, 1431, 1479, 1498, 1523, 1580, 1587, 1657, 1746, 3061, 3148, 3151, 3280, 3658, 3664, 3815
Zero-point energy: 343 kJ/mol
Entropy at 298.15 K (vibrations below 60 cm^-1 counted as 60): 402.2 J/(mol K)
Rotational constants (GHz): 4.899, 0.694, 0.610

17
CC(=O)Nc1cc(O)n[nH]1
C -1.55 1.11 2.57
C -1.31 0.60 1.18
O -2.22 0.47 0.37
N -0.01 0.29 0.87
C 0.42 -0.19 -0.36
C 1.70 -0.51 -0.76
C 1.52 -0.93 -2.09
O 2.50 -1.36 -2.91
N 0.26 -0.88 -2.48
N -0.41 -0.42 -1.39
H -0.64 1.13 3.18
H -1.96 2.11 2.51
H -2.29 0.47 3.05
H 0.69 0.42 1.58
H 2.62 -0.45 -0.20
H 2.08 -1.59 -3.74
H -1.40 -0.26 -1.39

CC(=O)Nc1cc([S@](C)=O)[nH]n1, C6H9N3O2S:

Harmonic vibrations (cm^-1): 21, 39, 64, 78, 99, 133, 189, 234, 256, 302, 345, 368, 398, 440, 506, 513, 588, 600, 628, 688, 696, 707, 803, 824, 949, 973, 976, 1004, 1006, 1026, 1059, 1100, 1130, 1191, 1254, 1286, 1333, 1381, 1409, 1450, 1468, 1476, 1485, 1499, 1516, 1521, 1611, 1759, 3044, 3059, 3139, 3154, 3158, 3163, 3305, 3640, 3644
Zero-point energy: 417 kJ/mol
Entropy at 298.15 K (vibrations below 60 cm^-1 counted as 60): 471.7 J/(mol K)
Rotational constants (GHz): 2.311, 0.381, 0.340

21
CC(=O)Nc1cc([S@](C)=O)[nH]n1
C -3.84 -1.14 1.05
C -2.57 -0.39 0.73
O -2.57 0.77 0.35
N -1.42 -1.12 0.88
C -0.14 -0.66 0.59
C 0.28 0.62 0.18
C 1.65 0.47 0.06
S 3.00 1.54 -0.35
C 2.56 1.77 -2.07
O 4.19 0.65 -0.31
N 1.95 -0.79 0.39
N 0.87 -1.52 0.72
H -4.48 -0.49 1.65
H -4.36 -1.35 0.12
H -3.66 -2.07 1.58
H -1.48 -2.07 1.18
H -0.33 1.49 0.01
H 1.59 2.26 -2.12
H 3.33 2.41 -2.51
H 2.54 0.80 -2.56
H 2.88 -1.19 0.40

CC(=O)Nc1cc(S)[nH]n1, C5H7N3OS:

Harmonic vibrations (cm^-1): 42, 63, 76, 120, 165, 187, 261, 335, 369, 400, 485, 499, 513, 601, 626, 661, 710, 801, 840, 960, 974, 1003, 1010, 1030, 1058, 1132, 1205, 1251, 1282, 1381, 1407, 1463, 1480, 1498, 1524, 1526, 1614, 1762, 2684, 3056, 3133, 3163, 3313, 3642, 3679
Zero-point energy: 329 kJ/mol
Entropy at 298.15 K (vibrations below 60 cm^-1 counted as 60): 425.4 J/(mol K)
Rotational constants (GHz): 3.270, 0.549, 0.473

17
CC(=O)Nc1cc(S)[nH]n1
C -1.09 2.33 2.09
C -0.51 1.06 1.53
O -0.12 0.14 2.23
N -0.46 1.01 0.16
C -0.02 -0.07 -0.60
C 0.49 -1.31 -0.18
C 0.76 -1.96 -1.37
S 1.37 -3.57 -1.70
N 0.41 -1.12 -2.37
N -0.08 0.05 -1.92
H -0.54 2.59 2.99
H -2.13 2.14 2.37
H -1.06 3.16 1.39
H -0.80 1.80 -0.37
H 0.64 -1.67 0.82
H 2.67 -3.25 -1.72
H 0.47 -1.30 -3.35